**Enthalpies of isomers (calculated, isolated molecules, 298.15 K, machine-learned potential, ±0.6 kcal/mol)**

C5H11NO4S:

| isomer | enthalpy above the lowest of these (kcal/mol) |
| --- | --- |
| CS(=O)(=O)CNC(=O)CCO | 0.0 |
| CN(CO)C(=O)CS(C)(=O)=O | 4.5 |
| CN(CS(C)(=O)=O)C(=O)CO | 9.4 |
| COCNC(=O)CS(C)(=O)=O | 11.0 |
| COC(CSC)(OC)[N+](=O)[O-] | 84.7 |

C11H14O2:

| isomer | enthalpy above the lowest of these (kcal/mol) |
| --- | --- |
| Cc1ccc(C2(C)OCCO2)cc1 | 0.0 |
| CC(C)C(=O)COc1ccccc1 | 2.3 |
| O=C[C@@H](CCO)Cc1ccccc1 | 2.4 |
| CC[C@@H]1CC[C@@H](c2ccco2)C1=O | 5.3 |
| O[C@@H](Cc1ccccc1)C[C@H]1CO1 | 20.3 |
| C#CCCC(=O)O[C@@H](C=C)C(=C)C | 52.8 |
| C#CC[C@@H](C=C)OC(=O)CCC=C | 55.1 |
| C#CCCC(=O)O[C@@H](C=C)CC=C | 55.3 |

C9H15N7O5S2:

| isomer | enthalpy above the lowest of these (kcal/mol) |
| --- | --- |
| CC(C)[C@@](CO)(c1nnc(N)o1)S(=O)(=O)N(CO)c1nnns1 | 0.0 |
| C[C@@H]1CN(/C=N/O)[C@@]1(N[C@@H]1COCS1)S(=O)(=O)Nc1nnon1 | 83.1 |